**Acidities, computed (gas phase, 298.15 K, from a machine-learned potential, ±0.5 kcal/mol)**

CCCCCO:

ion formed: atom | deprotonation enthalpy (kcal/mol)
CCCCC[O-]: O | 376.1

CC(=O)OPCB(O)O:

[CH2-]C(=O)OPCB(O)O: C | 350.2
CC(=O)OPCB([O-])O: O | 350.5

CSC(O)(C#N)CS:

CSC(O)(C#N)C[S-]: S | 330.4
CSC([O-])(C#N)CS: O | 335.8

COC(=O)C(O)C(N)=O:

COC(=O)[C-](O)C(N)=O: C | 345.7
COC(=O)C(O)C([NH-])=O: N | 347.5
COC(=O)C([O-])C(N)=O: O | 354.6

COC(=N)CCC(=O)O:

COC(=N)CCC(=O)[O-]: O | 337.9
COC(=N)C[CH-]C(=O)O: C | 360.4

CC(=O)N1CCCO1:

[CH2-]C(=O)N1CCCO1: C | 369.1

C#Cc1ccn[nH]1:

C#Cc1ccn[n-]1: N | 346.1
[C-]#Cc1ccn[nH]1: C | 364.4

C=Cc1cc(N)ccn1:

C=Cc1cc([NH-])ccn1: N | 355.4

CS(=O)(=O)COB(O)O:

CS(=O)(=O)COB([O-])O: O | 340.5
[CH2-]S(=O)(=O)COB(O)O: C | 354.0
CS(=O)(=O)[CH-]OB(O)O: C | 359.0

CC(C=O)C1CO1:

C[C-](C=O)C1CO1: C | 353.3

OOCCS:

OOCC[S-]: S | 340.7